Calculated vibrations (isolated molecules, harmonic)

CC(=O)OCOCC=O, C5H8O4

Frequencies (harmonic, cm-1): 76, 91, 106, 121, 131, 167, 246, 285, 401, 426, 546, 606, 671, 727, 753, 851, 866, 998, 1023, 1055, 1074, 1099, 1174, 1212, 1286, 1320, 1354, 1400, 1406, 1410, 1451, 1462, 1480, 1487, 1512, 1796, 1804, 2919, 3024, 3065, 3071, 3075, 3145, 3172, 3183
Zero-point energy: 83.7 kcal/mol
Entropy at 298.15 K (vibrations below 60 cm^-1 counted as 60): 404.9 J/(mol K)
Rotational constants (GHz): 2.314, 1.491, 1.163

CC(=O)OCOCCC#N, C6H9NO3

Frequencies (harmonic, cm-1): 23, 46, 78, 89, 92, 150, 210, 237, 314, 366, 382, 420, 540, 596, 630, 664, 844, 849, 868, 988, 1027, 1045, 1051, 1074, 1106, 1173, 1196, 1251, 1278, 1294, 1348, 1371, 1409, 1434, 1453, 1469, 1480, 1487, 1510, 1522, 1804, 2303, 3036, 3067, 3072, 3075, 3091, 3126, 3143, 3173, 3184
Zero-point energy: 95.0 kcal/mol
Entropy at 298.15 K (vibrations below 60 cm^-1 counted as 60): 439.8 J/(mol K)
Rotational constants (GHz): 2.295, 0.678, 0.630